**Geometry (calculated, isolated molecules, Å, at the energy minimum)**

41
C17H17BrN4OS
H 1.93 2.38 -0.00
C -0.10 -0.46 -0.27
H -2.82 -1.99 -0.75
H -3.42 -1.94 -2.41
C -1.00 -2.26 -3.42
N 2.00 -0.69 -1.09
C 1.77 -1.31 2.48
C 3.15 -1.55 2.99
N 1.21 -0.23 -0.10
C 1.84 0.49 1.00
H 1.33 -2.04 1.80
O 1.37 0.01 2.23
H 3.67 -2.44 2.68
H -0.84 -0.14 0.44
H -2.25 4.89 -0.68
C 1.56 1.99 0.94
N -2.61 1.89 0.75
C -1.31 -1.65 -2.23
C -4.01 3.78 -0.02
C 1.95 -1.67 3.90
C 0.10 2.27 1.06
H -1.80 -2.67 -4.03
H -2.96 -0.45 -1.58
C -1.92 2.91 0.24
H 2.91 0.29 0.88
C 1.39 -1.89 -3.18
N -0.53 2.84 0.11
C -0.21 -1.14 -1.48
H 2.10 2.45 1.77
H -4.85 4.42 -0.25
H 1.64 -2.66 4.23
C -2.71 -1.50 -1.72
C -2.68 4.01 -0.23
S -4.21 2.25 0.69
H 3.77 -0.67 3.13
Br 3.16 -2.05 -3.80
C 1.13 -1.25 -1.95
H 0.52 -2.88 -4.83
H -0.41 1.92 1.96
C 0.34 -2.39 -3.89
H 1.80 -0.88 4.62
SMILES: Cc1ccc(Br)c2nn([C@@H](C/C=N/c3ccsn3)OC3CC3)cc12